Conformers (calculated, isolated molecules, atoms numbered as in the SMILES, hydrogens last, ±0.4 kJ/mol)

**CO[C@@]1(/N=C/c2cocn2)C[C@@H](CCO)[C@H]1B(O)O**

conformer,shape,ΔE (kJ/mol)
1,C1-O2-C3-N4 68°; O2-C3-N4-C5 22°; N4-C5-C6-C7 -1°; C11-C12-C13-C14 -173°; C12-C13-C14-O15 -54°; hydrogen bond O18-H···O15 1.89 Å; hydrogen bond O19-H···O2 1.94 Å,0.00
2,C1-O2-C3-N4 -65°; O2-C3-N4-C5 -137°; N4-C5-C6-C7 1°; C11-C12-C13-C14 180°; C12-C13-C14-O15 -64°,21.71
3,C1-O2-C3-N4 58°; O2-C3-N4-C5 -143°; N4-C5-C6-C7 2°; C11-C12-C13-C14 170°; C12-C13-C14-O15 -69°,29.32

**CO[C@@]1(/N=C/c2cocn2)C[C@H](CCO)[C@H]1B(O)O**

conformer,shape,ΔE (kJ/mol)
1,C1-O2-C3-N4 67°; O2-C3-N4-C5 22°; N4-C5-C6-C7 -1°; C11-C12-C13-C14 72°; C12-C13-C14-O15 66°; hydrogen bond O18-H···O2 1.99 Å,0.00
2,C1-O2-C3-N4 -78°; O2-C3-N4-C5 -13°; N4-C5-C6-C7 -180°; C11-C12-C13-C14 83°; C12-C13-C14-O15 -62°; hydrogen bond O19-H···O2 1.84 Å,0.34
3,C1-O2-C3-N4 -59°; O2-C3-N4-C5 -172°; N4-C5-C6-C7 -5°; C11-C12-C13-C14 69°; C12-C13-C14-O15 67°,21.23
4,C1-O2-C3-N4 -64°; O2-C3-N4-C5 141°; N4-C5-C6-C7 -1°; C11-C12-C13-C14 71°; C12-C13-C14-O15 64°,26.04
5,C1-O2-C3-N4 65°; O2-C3-N4-C5 25°; N4-C5-C6-C7 -179°; C11-C12-C13-C14 75°; C12-C13-C14-O15 178°,34.37

**C=C(C)C1=CCC[C@@H]1C=O**

conformer,shape,ΔE (kJ/mol)
1,C1-C2-C4-C5 176°; C7-C8-C9-O10 126°,0.00
2,C1-C2-C4-C5 178°; C7-C8-C9-O10 -102°,6.23
3,C1-C2-C4-C5 34°; C7-C8-C9-O10 137°,13.23

**COC/C=C/C=C\C=C\N(C)C**

conformer,shape,ΔE (kJ/mol)
1,C1-O2-C3-C4 -69°; O2-C3-C4-C5 120°; C4-C5-C6-C7 180°; C6-C7-C8-C9 -179°; C8-C9-N10-C11 9°,0.00
2,C1-O2-C3-C4 -179°; O2-C3-C4-C5 0°; C4-C5-C6-C7 -180°; C6-C7-C8-C9 180°; C8-C9-N10-C11 -149°,1.57
3,C1-O2-C3-C4 177°; O2-C3-C4-C5 124°; C4-C5-C6-C7 -179°; C6-C7-C8-C9 179°; C8-C9-N10-C11 -8°,2.14
4,C1-O2-C3-C4 79°; O2-C3-C4-C5 11°; C4-C5-C6-C7 179°; C6-C7-C8-C9 -179°; C8-C9-N10-C11 9°,3.37
5,C1-O2-C3-C4 -70°; O2-C3-C4-C5 -111°; C4-C5-C6-C7 180°; C6-C7-C8-C9 -180°; C8-C9-N10-C11 150°,6.30